## Bond dissociation enthalpies, calculated (isolated molecules, 298.15 K, some bonds left out, ±0.5 kcal/mol)

### CSC(=O)CCC#N

bond: radicals formed, bond dissociation enthalpy (kcal/mol)
C-C: [CH2]CC(=O)SC + [C]#N, 120.4
C-H: [CH2]SC(=O)CCC#N + hydrogen atom ([H]), 96.1
C-H: CSC(=O)[CH]CC#N + hydrogen atom ([H]), 94.3
C-H: CSC(=O)C[CH]C#N + hydrogen atom ([H]), 93.5
C-C: CS[C]=O + [CH2]CC#N, 83.4
C-S: methyl radical ([CH3]) + N#CCCC(=O)[S], 78.3
C-C: [CH2]C(=O)SC + [CH2]C#N, 77.7
C-S: C[S] + N#CCC[C]=O, 75.8

### C=CCOCC=Cc1ccc(F)cc1

C-F: C=CCOCC=Cc1cc[c]cc1 + fluorine atom ([F]), 127.1
C-C: [CH]=CCOCC=C + Fc1cc[c]cc1, 117.5
C-H: C=CCOCC=Cc1c[c]c(F)cc1 + hydrogen atom ([H]), 115.0
C-H: C=CCOCC=Cc1[c]cc(F)cc1 + hydrogen atom ([H]), 112.3
C-H: [CH]=CCOCC=Cc1ccc(F)cc1 + hydrogen atom ([H]), 111.3
C-H: C=[C]COCC=Cc1ccc(F)cc1 + hydrogen atom ([H]), 109.5
C-H: C=CCOC[C]=Cc1ccc(F)cc1 + hydrogen atom ([H]), 109.3
C-H: C=CCOCC=[C]c1ccc(F)cc1 + hydrogen atom ([H]), 103.7
C-C: [CH2]OCC=C + [CH]=Cc1ccc(F)cc1, 97.5
C-C: vinyl radical ([CH]=C) + [CH2]OCC=Cc1ccc(F)cc1, 96.8
C-H: C=C[CH]OCC=Cc1ccc(F)cc1 + hydrogen atom ([H]), 81.8
C-H: C=CCO[CH]C=Cc1ccc(F)cc1 + hydrogen atom ([H]), 76.2
C-O: allyl radical ([CH2]C=C) + [O]CC=Cc1ccc(F)cc1, 70.9
C-O: C=CC[O] + [CH2]C=Cc1ccc(F)cc1, 66.5

### Nc1cncc(Cl)c1

C-H: Nc1[c]c(Cl)cnc1 + hydrogen atom ([H]), 114.5
C-H: Nc1cn[c]c(Cl)c1 + hydrogen atom ([H]), 109.6
C-H: Nc1[c]ncc(Cl)c1 + hydrogen atom ([H]), 107.1
C-N: amino radical ([NH2]) + Clc1c[c]cnc1, 104.6
C-Cl: Nc1c[c]cnc1 + chlorine atom ([Cl]), 96.4
N-H: [NH]c1cncc(Cl)c1 + hydrogen atom ([H]), 92.1

### O=CN1CCC([N+](=O)[O-])CC1=O

C-H: O=CN1C[CH]C([N+](=O)[O-])CC1=O + hydrogen atom ([H]), 100.4
C-N: formyl radical ([CH]=O) + O=C1CC([N+](=O)[O-])CC[N]1, 100.2
C-H: O=[C]N1CCC([N+](=O)[O-])CC1=O + hydrogen atom ([H]), 97.6
C-H: O=CN1CCC([N+](=O)[O-])[CH]C1=O + hydrogen atom ([H]), 95.3
C-H: O=CN1[CH]CC([N+](=O)[O-])CC1=O + hydrogen atom ([H]), 93.9
C-H: O=CN1CC[C]([N+](=O)[O-])CC1=O + hydrogen atom ([H]), 93.8
C-N: O=CN1CC[CH]CC1=O + O=[N+][O-], 59.2

### CS(=O)(=O)c1cccc(NC(=O)CS)c1

C-H: CS(=O)(=O)c1[c]ccc(NC(=O)CS)c1 + hydrogen atom ([H]), 115.0
C-H: CS(=O)(=O)c1[c]c(NC(=O)CS)ccc1 + hydrogen atom ([H]), 114.3
C-H: CS(=O)(=O)c1cc[c]c(NC(=O)CS)c1 + hydrogen atom ([H]), 113.6
C-H: CS(=O)(=O)c1c[c]cc(NC(=O)CS)c1 + hydrogen atom ([H]), 113.1
C-N: CS(=O)(=O)c1c[c]ccc1 + [NH]C(=O)CS, 112.6
C-H: [CH2]S(=O)(=O)c1cccc(NC(=O)CS)c1 + hydrogen atom ([H]), 104.3
N-H: CS(=O)(=O)c1cccc([N]C(=O)CS)c1 + hydrogen atom ([H]), 99.0
S-H: CS(=O)(=O)c1cccc(NC(=O)C[S])c1 + hydrogen atom ([H]), 87.1
C-N: CS(=O)(=O)c1cccc([NH])c1 + O=[C]CS, 86.3
C-H: CS(=O)(=O)c1cccc(NC(=O)[CH]S)c1 + hydrogen atom ([H]), 85.5
C-S: C[S](=O)=O + O=C(CS)Nc1c[c]ccc1, 83.0
C-C: CS(=O)(=O)c1cccc(N[C]=O)c1 + [CH2]S, 82.4
C-S: [CH2]C(=O)Nc1cccc(S(C)(=O)=O)c1 + sulfanyl radical ([SH]), 71.9
C-S: methyl radical ([CH3]) + O=C(CS)Nc1cccc([S](=O)=O)c1, 71.9

### COC(=O)c1cc(-c2ccccc2)no1

C-C: COC(=O)c1c[c]no1 + phenyl radical ([c]1ccccc1), 124.1
C-H: COC(=O)c1[c]c(-c2ccccc2)no1 + hydrogen atom ([H]), 121.7
C-H: COC(=O)c1cc(-c2cc[c]cc2)no1 + hydrogen atom ([H]), 113.0
C-H: COC(=O)c1cc(-c2c[c]ccc2)no1 + hydrogen atom ([H]), 112.9
C-H: COC(=O)c1cc(-c2[c]cccc2)no1 + hydrogen atom ([H]), 112.6
C-C: CO[C]=O + [c]1cc(-c2ccccc2)no1, 110.3
C-O: methoxy radical (C[O]) + O=[C]c1cc(-c2ccccc2)no1, 101.3
C-H: [CH2]OC(=O)c1cc(-c2ccccc2)no1 + hydrogen atom ([H]), 99.7
C-O: methyl radical ([CH3]) + [O]C(=O)c1cc(-c2ccccc2)no1, 90.1

### COC(=O)COC=CCC(=O)O

C-H: COC(=O)COC=[C]CC(=O)O + hydrogen atom ([H]), 111.0
C-O: COC(=O)COC=CC[C]=O + hydroxyl radical ([OH]), 109.3
O-H: COC(=O)COC=CCC([O])=O + hydrogen atom ([H]), 109.3
C-H: COC(=O)CO[C]=CCC(=O)O + hydrogen atom ([H]), 109.1
C-O: COC(=O)C[O] + [CH]=CCC(=O)O, 102.0
C-H: [CH2]OC(=O)COC=CCC(=O)O + hydrogen atom ([H]), 100.7
C-O: methoxy radical (C[O]) + O=[C]COC=CCC(=O)O, 100.2
C-C: [CH]=COCC(=O)OC + [CH2]C(=O)O, 98.3
C-H: COC(=O)[CH]OC=CCC(=O)O + hydrogen atom ([H]), 89.6
C-C: CO[C]=O + [CH2]OC=CCC(=O)O, 89.0
C-H: COC(=O)COC=C[CH]C(=O)O + hydrogen atom ([H]), 80.7
C-C: [CH2]C=COCC(=O)OC + O=[C]O, 77.9
C-O: [CH2]C(=O)OC + [O]C=CCC(=O)O, 55.9